# Enthalpies of isomers (calculated, gas phase, 298.15 K, machine-learned potential, ±1 kJ/mol)

## C4H6F3NO2

{"isomer": "NC[C@@H]1O[C@@H]1OC(F)(F)F", "enthalpy_above_the_lowest_of_these_kj_per_mol": 5.8}
{"isomer": "NC[C@@H]1O[C@H]1OC(F)(F)F", "enthalpy_above_the_lowest_of_these_kj_per_mol": 0.0}

## C11H12O3

{"isomer": "O=C(O)Cc1cccc(/C=C\\CO)c1", "enthalpy_above_the_lowest_of_these_kj_per_mol": 8.1}
{"isomer": "O=C(O)Cc1cccc(/C=C/CO)c1", "enthalpy_above_the_lowest_of_these_kj_per_mol": 0.0}

## C12H14N2O3

{"isomer": "C/N=C(/CC(C)=O)Cc1ccc([N+](=O)[O-])cc1", "enthalpy_above_the_lowest_of_these_kj_per_mol": 0.2}
{"isomer": "C/N=C(\\CC(C)=O)Cc1ccc([N+](=O)[O-])cc1", "enthalpy_above_the_lowest_of_these_kj_per_mol": 0.0}

## C10H13N5O3S

{"isomer": "NNc1nncnc1S[C@@]12CCOC[C@@H]1[C@@H]2C(=O)O", "enthalpy_above_the_lowest_of_these_kj_per_mol": 7.5}
{"isomer": "NNc1nncnc1S[C@@]12CCOC[C@@H]1[C@H]2C(=O)O", "enthalpy_above_the_lowest_of_these_kj_per_mol": 0.0}

## C8H14BClO2S3

{"isomer": "CS[C@@H]1C[C@@](Cl)(/C(S)=C(\\C)B(O)O)CS1", "enthalpy_above_the_lowest_of_these_kj_per_mol": 22.2}
{"isomer": "CS[C@@H]1C[C@@](Cl)(/C(S)=C(/C)B(O)O)CS1", "enthalpy_above_the_lowest_of_these_kj_per_mol": 16.8}
{"isomer": "CS[C@@H]1C[C@](Cl)(/C(S)=C(\\C)B(O)O)CS1", "enthalpy_above_the_lowest_of_these_kj_per_mol": 10.6}
{"isomer": "CS[C@@H]1C[C@](Cl)(/C(S)=C(/C)B(O)O)CS1", "enthalpy_above_the_lowest_of_these_kj_per_mol": 0.0}

## C9H14OS

{"isomer": "CSCC(=O)/C=C\\CC1CC1", "enthalpy_above_the_lowest_of_these_kj_per_mol": 8.5}
{"isomer": "CSCC(=O)/C=C/CC1CC1", "enthalpy_above_the_lowest_of_these_kj_per_mol": 0.0}

## C4H6O3S

{"isomer": "O=CCSC(=O)CO", "enthalpy_above_the_lowest_of_these_kj_per_mol": 114.0}
{"isomer": "CC(=O)OCC(=O)S", "enthalpy_above_the_lowest_of_these_kj_per_mol": 38.3}
{"isomer": "CC(=O)SCC(=O)O", "enthalpy_above_the_lowest_of_these_kj_per_mol": 0.0}

## C15H20

{"isomer": "CC(C)/C=C\\[C@@H]1C[C@@H]1Cc1ccccc1", "enthalpy_above_the_lowest_of_these_kj_per_mol": 5.7}
{"isomer": "CC(C)/C=C/[C@@H]1C[C@@H]1Cc1ccccc1", "enthalpy_above_the_lowest_of_these_kj_per_mol": 2.6}
{"isomer": "CC(C)/C=C\\[C@@H]1C[C@H]1Cc1ccccc1", "enthalpy_above_the_lowest_of_these_kj_per_mol": 0.8}
{"isomer": "CC(C)/C=C/[C@@H]1C[C@H]1Cc1ccccc1", "enthalpy_above_the_lowest_of_these_kj_per_mol": 0.0}